**Proton affinities (computed, gas phase, 298.15 K, ±1.9 kJ/mol)**

**PCC1CO1**

{"ion_formed": "[PH3+]CC1CO1", "atom": "P", "proton_affinity_kj_per_mol": 863.3}
{"ion_formed": "PCC1C[OH+]1", "atom": "O", "proton_affinity_kj_per_mol": 807.3}

**CC(C)c1c[nH]c(N(C)C)n1**

{"ion_formed": "CC(C)c1c[nH]c(N(C)C)[nH+]1", "atom": "N", "proton_affinity_kj_per_mol": 1006.8}
{"ion_formed": "CC(C)c1c[nH]c([NH+](C)C)n1", "atom": "N", "proton_affinity_kj_per_mol": 912.3}